Proton affinities of CC(=O)NCN(C)N=O, computed (isolated molecules, 298.15 K, ±0.5 kcal/mol):

ion formed	atom	proton affinity (kcal/mol)
CC(=[OH+])NCN(C)N=O	O	213.1